Computed isomers (isolated molecules, 298.15 K):

C16H26N2O3 (±1.3 kJ/mol):

isomer	enthalpy above the lowest of these (kJ/mol)
CCO[C@]1(OC)C[C@@H](CCc2ccccn2)CCNCO1	7.6
CCO[C@]1(OC)C[C@H](CCc2ccccn2)CCNCO1	0.0

C5H3NS2 (±1.5 kJ/mol):

isomer	enthalpy above the lowest of these (kJ/mol)
C#Cc1csc(S)n1	140.8
N#Cc1ccc(S)s1	8.5
C#Cc1nc(S)cs1	144.0
N#Cc1cscc1S	0.0

C17H27N3O2S2 (±1.4 kJ/mol):

isomer	enthalpy above the lowest of these (kJ/mol)
CS[C@]1(SCCCn2cccn2)C[C@H]2CCO[C@H]2[C@@H](NC(C)=O)C1	0.0
CS[C@]1(SCCCn2cccn2)C[C@H]2CCO[C@@H]2[C@@H](NC(C)=O)C1	12.6
CS[C@]1(SCCCn2cccn2)C[C@@H]2CCO[C@H]2[C@H](NC(C)=O)C1	12.1
CS[C@]1(SCCCn2cccn2)C[C@H]2CCO[C@@H]2[C@H](NC(C)=O)C1	18.0

C13H11F3O2 (±1.2 kJ/mol):

isomer	enthalpy above the lowest of these (kJ/mol)
C=C/C=C(/CO)C(=O)c1ccc(C(F)(F)F)cc1	5.9
C=C/C=C(\CO)C(=O)c1ccc(C(F)(F)F)cc1	0.0

C13H11NO4 (±1.2 kJ/mol):

isomer	enthalpy above the lowest of these (kJ/mol)
CC(=O)OCC(=O)/C=C(\O)c1ccc(C#N)cc1	0.0
CC(=O)OCC(=O)/C=C(/O)c1ccc(C#N)cc1	48.9

C12H21NO2 (±1 kJ/mol):

isomer	enthalpy above the lowest of these (kJ/mol)
CC(C)[C@H]1OCC[C@@H]1C(=O)NC1CCC1	1.6
CC(C)[C@H]1OCC[C@H]1C(=O)NC1CCC1	0.0

C7H14N2O4S (±3 kJ/mol):

isomer	enthalpy above the lowest of these (kJ/mol)
COC(=O)N1CCN(S(C)(=O)=O)CC1	0.0
CC(=O)N[C@H]1CN(S(C)(=O)=O)CCO1	9.6

C7H11NO4S (±2 kJ/mol):

isomer	enthalpy above the lowest of these (kJ/mol)
CC(=O)N1C[C@H](S(C)(=O)=O)CC1=O	0.0
CC(=O)NC(=O)CCC(=O)[S@](C)=O	53.1
CN(C)c1ccc(OS(C)(=O)=O)o1	192.1
CC(=O)[C@H]1CC(=O)N(S(C)(=O)=O)C1	42.5
CCc1noc(CO)c1S(C)(=O)=O	219.6
COc1c[nH]c(OC)c1S(C)(=O)=O	224.4
NC(=O)COC(=O)[C@H]1CCSCO1	25.0